Bond dissociation enthalpy by substituent (calculated, isolated molecules, 298.15 K, from a machine-learned potential, ±2 kJ/mol):

substituent: molecule, product, bond dissociation enthalpy (kJ/mol)
mercapto: Oc1cccc(OCS)c1, Oc1cc[c]c(OCS)c1 + [H], 472
chloro: Oc1cccc(OCCl)c1, Oc1cc[c]c(OCCl)c1 + [H], 477
cyclopropyl: Oc1cccc(OCC2CC2)c1, Oc1cc[c]c(OCC2CC2)c1 + [H], 475
ethynyl: C#CCOc1cccc(O)c1, C#CCOc1[c]ccc(O)c1 + [H], 476
carbamoyl: NC(=O)COc1cccc(O)c1, NC(=O)COc1[c]ccc(O)c1 + [H], 477
trifluoromethyl: Oc1cccc(OCC(F)(F)F)c1, Oc1cc[c]c(OCC(F)(F)F)c1 + [H], 476
benzyl: Oc1cccc(OCCc2ccccc2)c1, Oc1cc[c]c(OCCc2ccccc2)c1 + [H], 476
hydroxymethyl: OCCOc1cccc(O)c1, OCCOc1[c]ccc(O)c1 + [H], 477
fluoro: Oc1cccc(OCF)c1, Oc1cc[c]c(OCF)c1 + [H], 479
methoxy: COCOc1cccc(O)c1, COCOc1[c]ccc(O)c1 + [H], 478
ethyl: CCCOc1cccc(O)c1, CCCOc1[c]ccc(O)c1 + [H], 476
acetamido: CC(=O)NCOc1cccc(O)c1, CC(=O)NCOc1[c]ccc(O)c1 + [H], 479
methylthio: CSCOc1cccc(O)c1, CSCOc1[c]ccc(O)c1 + [H], 473
H: COc1cccc(O)c1, COc1[c]ccc(O)c1 + [H], 476
aminomethyl: NCCOc1cccc(O)c1, NCCOc1[c]ccc(O)c1 + [H], 477
dimethylamino: CN(C)COc1cccc(O)c1, CN(C)COc1[c]ccc(O)c1 + [H], 475
carboxy: O=C(O)COc1cccc(O)c1, O=C(O)COc1[c]ccc(O)c1 + [H], 474
methoxycarbonyl: COC(=O)COc1cccc(O)c1, COC(=O)COc1[c]ccc(O)c1 + [H], 476
hydroxy: OCOc1cccc(O)c1, OCOc1[c]ccc(O)c1 + [H], 475
methylsulfonyl: CS(=O)(=O)COc1cccc(O)c1, CS(=O)(=O)COc1[c]ccc(O)c1 + [H], 478